Bond dissociation enthalpies (computed, isolated molecules, 298.15 K, some bonds left out, from a machine-learned potential, ±0.5 kcal/mol):

CCC(=S)Cc1ccco1

bond	radicals formed	bond dissociation enthalpy (kcal/mol)
C-C	[CH3] (methyl radical) + [CH2]C(=S)Cc1ccco1	71.5
C-C	[CH2]C (ethyl radical) + S=[C]Cc1ccco1	85.3
C-C	CC[C]=S + [CH2]c1ccco1	67.7
C-C	[CH2]C(=S)CC + [c]1ccco1	93.4
C-H	[CH2]CC(=S)Cc1ccco1 + [H] (hydrogen atom)	101.4
C-H	C[CH]C(=S)Cc1ccco1 + [H] (hydrogen atom)	79.5
C-H	CCC(=S)[CH]c1ccco1 + [H] (hydrogen atom)	74.1
C-H	CCC(=S)Cc1[c]cco1 + [H] (hydrogen atom)	120.0
C-H	CCC(=S)Cc1c[c]co1 + [H] (hydrogen atom)	119.9
C-H	CCC(=S)Cc1cc[c]o1 + [H] (hydrogen atom)	120.0

CC1(C(=O)OC[N+](=O)[O-])CC1(C#N)S(=O)(=O)COC(F)(F)F

bond	radicals formed	bond dissociation enthalpy (kcal/mol)
C-C	[CH3] (methyl radical) + N#CC1(S(=O)(=O)COC(F)(F)F)C[C]1C(=O)OC[N+](=O)[O-]	99.6
C-C	C[C]1CC1(C#N)S(=O)(=O)COC(F)(F)F + O=[C]OC[N+](=O)[O-]	100.2
C-O	CC1([C]=O)CC1(C#N)S(=O)(=O)COC(F)(F)F + [O]C[N+](=O)[O-]	100.5
C-O	CC1(C([O])=O)CC1(C#N)S(=O)(=O)COC(F)(F)F + [CH2][N+](=O)[O-]	90.6
C-C	CC1(C(=O)OC[N+](=O)[O-])C[C]1S(=O)(=O)COC(F)(F)F + [C]#N	123.2
C-S	CC1(C(=O)OC[N+](=O)[O-])C[C]1C#N + O=[S](=O)COC(F)(F)F	68.7
C-S	CC1(C(=O)OC[N+](=O)[O-])CC1(C#N)[S](=O)=O + [CH2]OC(F)(F)F	68.0
C-O	[CH2]S(=O)(=O)C1(C#N)CC1(C)C(=O)OC[N+](=O)[O-] + [O]C(F)(F)F	92.7
C-O	CC1(C(=O)OC[N+](=O)[O-])CC1(C#N)S(=O)(=O)C[O] + F[C](F)F	102.1
C-F	CC1(C(=O)OC[N+](=O)[O-])CC1(C#N)S(=O)(=O)CO[C](F)F + [F] (fluorine atom)	127.8
C-H	[CH2]C1(C(=O)OC[N+](=O)[O-])CC1(C#N)S(=O)(=O)COC(F)(F)F + [H] (hydrogen atom)	101.2
C-H	CC1(C(=O)O[CH][N+](=O)[O-])CC1(C#N)S(=O)(=O)COC(F)(F)F + [H] (hydrogen atom)	101.2
C-H	CC1(C(=O)OC[N+](=O)[O-])[CH]C1(C#N)S(=O)(=O)COC(F)(F)F + [H] (hydrogen atom)	111.6
C-H	CC1(C(=O)OC[N+](=O)[O-])CC1(C#N)S(=O)(=O)[CH]OC(F)(F)F + [H] (hydrogen atom)	99.6

CS(=O)(=O)c1cc2ccc(CO)cc2o1

bond	radicals formed	bond dissociation enthalpy (kcal/mol)
C-S	[CH3] (methyl radical) + O=[S](=O)c1cc2ccc(CO)cc2o1	73.5
C-S	C[S](=O)=O + OCc1ccc2c[c]oc2c1	85.6
C-C	CS(=O)(=O)c1cc2cc[c]cc2o1 + [CH2]O	99.6
C-O	[CH2]c1ccc2cc(S(C)(=O)=O)oc2c1 + [OH] (hydroxyl radical)	80.5
C-H	[CH2]S(=O)(=O)c1cc2ccc(CO)cc2o1 + [H] (hydrogen atom)	104.2
C-H	CS(=O)(=O)c1[c]c2ccc(CO)cc2o1 + [H] (hydrogen atom)	121.9
C-H	CS(=O)(=O)c1cc2[c]cc(CO)cc2o1 + [H] (hydrogen atom)	113.8
C-H	CS(=O)(=O)c1cc2c[c]c(CO)cc2o1 + [H] (hydrogen atom)	113.5
C-H	CS(=O)(=O)c1cc2ccc([CH]O)cc2o1 + [H] (hydrogen atom)	82.3
O-H	CS(=O)(=O)c1cc2ccc(C[O])cc2o1 + [H] (hydrogen atom)	105.0
C-H	CS(=O)(=O)c1cc2ccc(CO)[c]c2o1 + [H] (hydrogen atom)	115.5

Fc1nc(Cc2ccccc2)c[nH]1

bond	radicals formed	bond dissociation enthalpy (kcal/mol)
C-F	[F] (fluorine atom) + [c]1nc(Cc2ccccc2)c[nH]1	129.3
C-C	Fc1n[c]c[nH]1 + [CH2]c1ccccc1 (benzyl radical)	98.6
C-C	[CH2]c1c[nH]c(F)n1 + [c]1ccccc1 (phenyl radical)	91.8
C-H	Fc1nc([CH]c2ccccc2)c[nH]1 + [H] (hydrogen atom)	81.4
C-H	Fc1nc(Cc2[c]cccc2)c[nH]1 + [H] (hydrogen atom)	112.8
C-H	Fc1nc(Cc2c[c]ccc2)c[nH]1 + [H] (hydrogen atom)	112.6
C-H	Fc1nc(Cc2cc[c]cc2)c[nH]1 + [H] (hydrogen atom)	112.9
C-H	Fc1nc(Cc2ccccc2)[c][nH]1 + [H] (hydrogen atom)	121.5
N-H	FC1=NC(Cc2ccccc2)=C[N]1 + [H] (hydrogen atom)	88.2

O=[N+]([O-])c1cnoc1

bond	radicals formed	bond dissociation enthalpy (kcal/mol)
C-H	O=[N+]([O-])c1[c]noc1 + [H] (hydrogen atom)	119.8
C-H	O=[N+]([O-])c1[c]onc1 + [H] (hydrogen atom)	121.0
C-N	O=[N+][O-] + [c]1cnoc1	75.6

COC(=O)C1CC(Br)C(=O)O1

bond	radicals formed	bond dissociation enthalpy (kcal/mol)
C-O	[CH3] (methyl radical) + [O]C(=O)C1CC(Br)C(=O)O1	90.3
C-O	C[O] (methoxy radical) + O=[C]C1CC(Br)C(=O)O1	100.6
C-C	CO[C]=O + O=C1O[CH]CC1Br	89.0
C-Br	COC(=O)C1C[CH]C(=O)O1 + [Br] (bromine atom)	62.2
C-H	[CH2]OC(=O)C1CC(Br)C(=O)O1 + [H] (hydrogen atom)	100.4
C-H	COC(=O)[C]1CC(Br)C(=O)O1 + [H] (hydrogen atom)	89.7
C-H	COC(=O)C1[CH]C(Br)C(=O)O1 + [H] (hydrogen atom)	97.2
C-H	COC(=O)C1C[C](Br)C(=O)O1 + [H] (hydrogen atom)	92.4

C=CC(S(C)=O)[Si](C)(C)C

bond	radicals formed	bond dissociation enthalpy (kcal/mol)
C-C	[CH]=C (vinyl radical) + CS(=O)[CH][Si](C)(C)C	95.9
C-S	C=C[CH][Si](C)(C)C + C[S]=O	41.2
C-S	C=CC([S]=O)[Si](C)(C)C + [CH3] (methyl radical)	54.5
C-Si	C=C[CH]S(C)=O + C[Si](C)C	78.5
C-Si	C=CC([Si](C)C)S(C)=O + [CH3] (methyl radical)	93.0
C-H	[CH]=CC(S(C)=O)[Si](C)(C)C + [H] (hydrogen atom)	111.1
C-H	C=[C]C(S(C)=O)[Si](C)(C)C + [H] (hydrogen atom)	106.3
C-H	C=C[C](S(C)=O)[Si](C)(C)C + [H] (hydrogen atom)	84.4
C-H	[CH2]S(=O)C(C=C)[Si](C)(C)C + [H] (hydrogen atom)	101.4
C-H	[CH2][Si](C)(C)C(C=C)S(C)=O + [H] (hydrogen atom)	101.5

Cc1cccs1 (2-methylthiophene)

bond	radicals formed	bond dissociation enthalpy (kcal/mol)
C-C	[CH3] (methyl radical) + [c]1cccs1	108.3
C-H	[CH2]c1cccs1 + [H] (hydrogen atom)	87.0
C-H	Cc1[c]ccs1 + [H] (hydrogen atom)	115.3
C-H	Cc1c[c]cs1 + [H] (hydrogen atom)	115.2
C-H	Cc1cc[c]s1 + [H] (hydrogen atom)	117.6